## Computed reaction enthalpies from bond strengths (gas phase, 298.15 K, bond dissociation enthalpies in kJ/mol, machine-learned potential, ±2 kJ/mol)

CSc1cccc(C(=O)CN)c1 + C → CSc1cccc(C(C)=O)c1 + CN: ΔH 19 kJ/mol
  broken: C-C in CSc1cccc(C(=O)CN)c1 325, C-H in C 438
  formed: C-C in CSc1cccc(C(C)=O)c1 356, C-H in CN 388

C=C(C)COC(=O)OCCl + Cl → C=C(C)CCl + O=C(O)OCCl: ΔH -8 kJ/mol
  broken: C-O in C=C(C)COC(=O)OCCl 325, Cl-H in Cl 431
  formed: C-Cl in C=C(C)CCl 298, O-H in O=C(O)OCCl 466

CC(=O)NCNC(=O)C(N)Cc1ccccc1 + ClCl → Cl + CC(=O)NCNC(=O)C(N)Cc1ccccc1Cl: ΔH -126 kJ/mol
  broken: H-C in CC(=O)NCNC(=O)C(N)Cc1ccccc1 473, Cl-Cl in ClCl 242
  formed: H-Cl in Cl 431, C-Cl in CC(=O)NCNC(=O)C(N)Cc1ccccc1Cl 410

CC#CC(N)C(=O)NC + ClCl → CC#CC(Cl)C(=O)NC + NCl: ΔH 11 kJ/mol
  broken: C-N in CC#CC(N)C(=O)NC 294, Cl-Cl in ClCl 242
  formed: C-Cl in CC#CC(Cl)C(=O)NC 269, N-Cl in NCl 256

O=[N+]([O-])c1ccc(C2=CCCC2C(F)(F)F)cc1 + ClCl → Cl + O=[N+]([O-])c1ccc(C2=CC(Cl)CC2C(F)(F)F)cc1: ΔH -123 kJ/mol
  broken: H-C in O=[N+]([O-])c1ccc(C2=CCCC2C(F)(F)F)cc1 336, Cl-Cl in ClCl 242
  formed: H-Cl in Cl 431, C-Cl in O=[N+]([O-])c1ccc(C2=CC(Cl)CC2C(F)(F)F)cc1 270